Calculated reaction enthalpies from bond strengths (gas phase, 298.15 K, bond dissociation enthalpies in kJ/mol, ±2 kJ/mol)

COn1ccc(=O)cc1 + Cl (hydrogen chloride) → COn1ccc(=O)c(Cl)c1 + [H][H] (hydrogen): ΔH 72.5 kJ/mol
  broken: C-H in COn1ccc(=O)cc1 484.5, Cl-H in Cl (hydrogen chloride) 431.1
  formed: C-Cl in COn1ccc(=O)c(Cl)c1 407.7, H-H in [H][H] (hydrogen) 435.4